Calculated positions (Å) and forces (eV/Å, ±0.009), one bond to hydrogen stretched or pressed. Atoms in the order of the SMILES, hydrogens last

| molecule | bond | relaxed length (Å) | length (Å) | force on H, away from its neighbour (eV/Å) | energy above the relaxed shape (eV) |
| --- | --- | --- | --- | --- | --- |
| O=C(O)c1cc(-c2ccccc2)n[nH]1 | O3–H15 | 0.966 | 1.256 | -5.718 | 1.143 |
| C=CCN(C)/C=C\C(F)F | C6–H19 | 1.083 | 1.192 | -2.766 | 0.167 |

O=C(O)c1cc(-c2ccccc2)n[nH]1

| atom | x (Å) | y (Å) | z (Å) | Fx (eV/Å) | Fy (eV/Å) | Fz (eV/Å) |
| --- | --- | --- | --- | --- | --- | --- |
| O1 | 1.122 | 2.793 | 3.874 | 0.138 | -0.132 | 0.138 |
| C2 | 0.509 | 2.751 | 2.836 | -0.128 | 0.653 | 0.248 |
| O3 | -0.230 | 3.767 | 2.363 | 0.282 | 3.914 | 3.329 |
| C4 | 0.488 | 1.586 | 1.954 | -0.068 | -0.029 | -0.114 |
| C5 | -0.122 | 1.309 | 0.748 | 0.009 | 0.023 | 0.005 |
| C6 | 0.274 | -0.011 | 0.443 | 0.006 | -0.008 | 0.015 |
| C7 | -0.076 | -0.825 | -0.725 | -0.025 | -0.004 | -0.043 |
| C8 | 0.422 | -2.123 | -0.861 | -0.002 | -0.001 | 0.010 |
| C9 | 0.087 | -2.891 | -1.968 | 0.007 | -0.001 | 0.002 |
| C10 | -0.747 | -2.376 | -2.956 | -0.004 | 0.025 | 0.014 |
| C11 | -1.245 | -1.085 | -2.828 | 0.011 | -0.006 | 0.020 |
| C12 | -0.913 | -0.315 | -1.719 | 0.010 | 0.002 | 0.004 |
| N13 | 1.072 | -0.500 | 1.403 | -0.003 | 0.000 | -0.013 |
| N14 | 1.183 | 0.479 | 2.296 | 0.023 | 0.010 | 0.047 |
| H15 | -0.130 | 4.694 | 3.204 | -0.244 | -4.421 | -3.635 |
| H16 | -0.751 | 1.974 | 0.187 | 0.000 | -0.005 | 0.007 |
| H17 | 1.069 | -2.519 | -0.092 | 0.002 | -0.001 | 0.001 |
| H18 | 0.479 | -3.895 | -2.060 | -0.002 | 0.005 | 0.002 |
| H19 | -1.006 | -2.975 | -3.816 | -0.001 | -0.012 | -0.013 |
| H20 | -1.893 | -0.675 | -3.589 | -0.010 | 0.000 | -0.010 |
| H21 | -1.309 | 0.688 | -1.631 | 0.004 | -0.013 | -0.002 |
| H22 | 1.738 | 0.362 | 3.127 | -0.007 | 0.000 | -0.010 |

C=CCN(C)/C=C\C(F)F

| atom | x (Å) | y (Å) | z (Å) | Fx (eV/Å) | Fy (eV/Å) | Fz (eV/Å) |
| --- | --- | --- | --- | --- | --- | --- |
| C1 | -1.264 | -0.007 | 1.786 | 0.010 | -0.005 | -0.001 |
| C2 | -0.963 | -1.125 | 1.130 | 0.005 | 0.037 | 0.008 |
| C3 | -0.426 | -1.173 | -0.275 | 0.010 | -0.017 | -0.010 |
| N4 | -0.431 | 0.086 | -0.978 | -0.004 | 0.180 | -0.107 |
| C5 | -1.693 | 0.480 | -1.567 | -0.027 | -0.032 | 0.007 |
| C6 | 0.595 | 0.985 | -0.923 | -0.415 | 1.971 | -1.487 |
| C7 | 1.769 | 0.971 | -0.259 | 0.008 | 0.108 | -0.079 |
| C8 | 2.271 | -0.019 | 0.719 | -0.037 | -0.018 | 0.020 |
| F9 | 3.209 | 0.572 | 1.512 | -0.004 | -0.006 | -0.014 |
| F10 | 2.915 | -1.073 | 0.106 | 0.005 | 0.005 | 0.003 |
| H11 | -1.129 | 0.964 | 1.328 | -0.003 | 0.005 | -0.003 |
| H12 | -1.639 | -0.036 | 2.798 | -0.004 | -0.007 | 0.002 |
| H13 | -1.091 | -2.088 | 1.612 | -0.004 | -0.021 | 0.008 |
| H14 | -1.032 | -1.875 | -0.856 | 0.000 | 0.001 | -0.001 |
| H15 | 0.587 | -1.579 | -0.278 | 0.010 | -0.006 | 0.001 |
| H16 | -1.550 | 1.369 | -2.176 | 0.008 | 0.000 | 0.006 |
| H17 | -2.451 | 0.695 | -0.809 | -0.001 | 0.006 | 0.002 |
| H18 | -2.068 | -0.319 | -2.207 | 0.000 | -0.010 | 0.002 |
| H19 | 0.406 | 1.925 | -1.631 | 0.437 | -2.187 | 1.636 |
| H20 | 2.452 | 1.781 | -0.467 | -0.002 | -0.014 | 0.008 |
| H21 | 1.515 | -0.449 | 1.372 | 0.008 | 0.011 | -0.002 |